Conformers, computed (gas phase, atoms numbered as in the SMILES, hydrogens last, ±0.004 eV)

**O=C[C@@H]1CCC[C@@H](/N=N/[C@H]2CC[C@@H](C(F)F)C2)O1**

conformer	shape	relative energy (eV)
1	O1-C2-C3-C4 -25°; C6-C7-N8-N9 112°; N8-N9-C10-C11 120°; C12-C13-C14-F15 -179°; C2 on C3 axial; N8 on C7 equatorial	0.000
2	O1-C2-C3-C4 -27°; C6-C7-N8-N9 -108°; N8-N9-C10-C11 120°; C12-C13-C14-F15 58°; C2 on C3 axial; N8 on C7 equatorial	0.011
3	O1-C2-C3-C4 -26°; C6-C7-N8-N9 -94°; N8-N9-C10-C11 130°; C12-C13-C14-F15 -61°; C2 on C3 axial; N8 on C7 equatorial	0.029
4	O1-C2-C3-C4 122°; C6-C7-N8-N9 -97°; N8-N9-C10-C11 121°; C12-C13-C14-F15 179°; C2 on C3 axial; N8 on C7 equatorial	0.048
5	O1-C2-C3-C4 122°; C6-C7-N8-N9 -80°; N8-N9-C10-C11 132°; C12-C13-C14-F15 176°; C2 on C3 axial; N8 on C7 equatorial	0.065

**O=C[C@@H]1CCC[C@H](NO)C1**

conformer	shape	relative energy (eV)
1	O1-C2-C3-C4 -1°; C6-C7-N8-O9 165°; C7-N8-O9-H21 127°; C2 on C3 equatorial; N8 on C7 equatorial	0.000
2	O1-C2-C3-C4 -2°; C6-C7-N8-O9 73°; C7-N8-O9-H21 -125°; C2 on C3 equatorial; N8 on C7 equatorial	0.021
3	O1-C2-C3-C4 120°; C6-C7-N8-O9 -180°; C7-N8-O9-H21 -125°; C2 on C3 equatorial; N8 on C7 equatorial	0.037
4	O1-C2-C3-C4 124°; C6-C7-N8-O9 -71°; C7-N8-O9-H21 125°; C2 on C3 equatorial; N8 on C7 equatorial	0.050
5	O1-C2-C3-C4 -1°; C6-C7-N8-O9 162°; C7-N8-O9-H21 128°	0.234

**O=C[C@@H]1CCC[C@@](O)(/N=C/c2cncc3nccnc23)C1**

conformer	shape	relative energy (eV)
1	O1-C2-C3-C4 128°; C6-C7-O8-H30 -129°; C6-C7-N9-C10 -120°; N9-C10-C11-C12 -4°; C2 on C3 axial; O8 on C7 axial; N9 on C7 equatorial; hydrogen bond O8-H···O1 1.93 Å	0.000
2	O1-C2-C3-C4 -15°; C6-C7-O8-H30 36°; C6-C7-N9-C10 -124°; N9-C10-C11-C12 1°; C2 on C3 axial; O8 on C7 axial; N9 on C7 equatorial	0.044
3	O1-C2-C3-C4 120°; C6-C7-O8-H30 -71°; C6-C7-N9-C10 -120°; N9-C10-C11-C12 -1°; C2 on C3 equatorial; O8 on C7 equatorial; N9 on C7 axial	0.104
4	O1-C2-C3-C4 -16°; C6-C7-O8-H30 118°; C6-C7-N9-C10 63°; N9-C10-C11-C12 -1°; C2 on C3 axial; O8 on C7 axial; N9 on C7 equatorial	0.136

**O=C[C@@H]1CCC[C@@](O)(/N=C\c2cncc3nccnc23)C1**

conformer	shape	relative energy (eV)
1	O1-C2-C3-C4 -17°; C6-C7-O8-H30 57°; C6-C7-N9-C10 -146°; N9-C10-C11-C12 -99°; C2 on C3 axial; O8 on C7 axial; N9 on C7 equatorial	0.000
2	O1-C2-C3-C4 1°; C6-C7-O8-H30 174°; C6-C7-N9-C10 -89°; N9-C10-C11-C12 98°; C2 on C3 equatorial; O8 on C7 equatorial; N9 on C7 axial; hydrogen bond O8-H···N19 2.27 Å	0.018
3	O1-C2-C3-C4 0°; C6-C7-O8-H30 54°; C6-C7-N9-C10 -134°; N9-C10-C11-C12 -111°; C2 on C3 equatorial; O8 on C7 equatorial; N9 on C7 axial; hydrogen bond O8-H···N19 2.16 Å	0.034
4	O1-C2-C3-C4 -1°; C6-C7-O8-H30 62°; C6-C7-N9-C10 -148°; N9-C10-C11-C12 -98°; C2 on C3 equatorial; O8 on C7 equatorial; N9 on C7 axial	0.036
5	O1-C2-C3-C4 2°; C6-C7-O8-H30 -66°; C6-C7-N9-C10 -109°; N9-C10-C11-C12 56°; C2 on C3 equatorial; O8 on C7 equatorial; N9 on C7 axial	0.107